Computed positions (Å) and forces (eV/Å, ±0.009), distorted molecules. Atoms in the order of the SMILES, hydrogens last

# CC(=O)NCCCCON=O

Energy above the relaxed shape: 2.39 eV

atom x y z Fx Fy Fz
C1 1.89 0.83 2.60 4.59 2.93 5.68
C2 0.94 0.28 1.80 -6.01 -5.56 -5.42
O3 0.91 -0.98 1.49 0.53 3.61 1.25
N4 -0.11 1.07 1.28 5.19 0.23 3.51
C5 -1.09 0.59 0.43 -1.89 4.81 -1.57
C6 -0.80 0.81 -1.04 -3.69 1.11 -0.68
C7 0.23 0.01 -1.64 6.02 -1.04 1.06
C8 0.18 -1.57 -1.63 -2.82 3.78 5.03
O9 -0.90 -1.86 -2.40 -1.86 -1.90 -1.93
N10 -2.19 -2.09 -1.63 3.31 0.95 2.65
O11 -3.02 -2.41 -2.31 -2.48 -0.86 -2.42
H12 2.94 0.55 2.35 -0.97 -0.15 0.08
H13 1.93 1.95 2.69 -0.38 -0.66 -0.55
H14 1.76 0.56 3.75 0.11 0.02 -2.35
H15 0.10 2.04 1.52 -1.02 -0.04 -0.71
H16 -1.25 -0.37 0.66 -0.78 -3.87 0.80
H17 -2.01 1.22 0.68 0.73 -1.09 -0.37
H18 -0.71 1.91 -1.25 0.52 -0.94 0.33
H19 -1.77 0.62 -1.60 0.53 -0.06 0.61
H20 0.52 0.37 -2.62 -0.27 -0.11 -0.40
H21 1.21 0.24 -1.01 -1.42 -0.33 -1.09
H22 0.02 -1.83 -0.48 0.04 0.23 -2.15
H23 1.06 -2.04 -1.85 2.03 -1.06 -1.37

# CC(=O)N/C=C(\C)[S@](C)=O

Energy above the relaxed shape: 0.96 eV

atom x y z Fx Fy Fz
C1 -2.95 2.44 0.45 1.14 -0.41 2.45
C2 -2.45 1.02 0.23 -3.79 -1.84 -0.99
O3 -3.33 0.11 0.13 3.14 2.03 0.44
N4 -1.11 0.84 0.01 -3.02 -0.06 0.76
C5 -0.61 -0.38 -0.25 0.52 -1.69 -1.07
C6 0.68 -0.57 -0.53 2.76 -0.77 1.00
C7 1.83 0.48 -0.41 -3.55 -0.05 -1.84
S8 1.26 -2.29 -0.88 -1.73 0.68 0.73
C9 2.21 -2.58 0.67 -1.16 0.72 -0.83
O10 2.19 -2.22 -2.00 0.72 0.17 -0.19
H11 -3.12 2.90 -0.52 -0.25 0.17 0.20
H12 -2.13 2.97 1.03 -1.08 -0.08 -0.89
H13 -3.85 2.36 1.15 1.10 0.29 -1.45
H14 -0.54 1.61 0.11 1.47 1.64 0.19
H15 -1.34 -1.18 -0.35 0.13 0.28 0.14
H16 2.12 0.80 0.56 0.37 -0.06 0.91
H17 2.57 0.17 -1.07 1.88 -0.88 -0.44
H18 1.46 1.33 -0.99 -0.03 0.40 0.51
H19 1.50 -2.49 1.52 0.60 -0.33 -0.48
H20 2.97 -1.83 0.67 0.54 0.37 0.31
H21 2.61 -3.54 0.45 0.22 -0.58 0.51

# C=CO[C@H](/C=C/S(C)(=O)=O)c1ccc(F)cc1

Energy above the relaxed shape: 11.48 eV

atom x y z Fx Fy Fz
C1 -2.25 -2.40 -0.14 -18.01 -1.77 2.47
C2 -1.13 -2.81 -0.27 6.29 -1.65 -1.26
O3 -0.30 -1.88 -0.52 6.68 4.02 -1.10
C4 -0.71 -0.48 -0.73 3.72 -2.09 0.15
C5 0.61 0.13 -1.40 -12.05 7.93 2.69
C6 1.77 -0.22 -1.48 5.94 -5.88 -0.57
S7 2.94 0.61 -2.32 -3.14 13.98 4.34
C8 4.13 0.94 -1.05 0.75 6.52 -1.16
O9 2.30 2.26 -2.58 2.11 -6.58 0.91
O10 3.51 -0.02 -3.37 2.86 -4.56 -6.04
C11 -1.04 0.24 0.61 -2.09 -1.08 -6.28
C12 -2.19 1.01 0.43 -1.06 5.09 3.06
C13 -2.48 1.89 1.69 1.49 -5.78 -3.28
C14 -1.81 1.29 2.80 -6.20 7.83 0.06
F15 -2.27 2.06 3.91 1.07 -1.59 -0.03
C16 -0.82 0.47 2.90 -3.53 0.71 -14.33
C17 -0.39 -0.09 1.72 -0.53 1.10 1.70
H18 -2.94 -1.47 -0.08 2.27 -1.59 -0.17
H19 -3.07 -3.47 -0.05 2.09 3.30 -0.04
H20 -0.74 -3.76 -0.37 0.36 -1.52 0.19
H21 -1.50 -0.56 -1.47 -0.28 0.74 0.06
H22 0.33 1.36 -1.46 1.09 -3.25 -0.67
H23 1.92 -1.29 -1.33 0.73 -0.08 0.09
H24 3.60 1.53 -0.25 0.56 -1.14 -0.75
H25 5.12 1.76 -1.39 -3.24 -2.87 0.51
H26 4.44 0.02 -0.84 1.85 -3.55 1.69
H27 -2.72 1.32 -0.56 1.30 -1.12 1.89
H28 -3.34 2.54 1.76 0.20 0.20 0.24
H29 -0.50 0.30 3.66 6.92 -3.73 15.62
H30 0.42 -0.72 1.66 1.86 -1.59 -0.01

# OCCc1ccc(-c2cccs2)cc1

Energy above the relaxed shape: 0.42 eV

atom x y z Fx Fy Fz
O1 2.63 2.45 1.90 -0.25 0.60 -0.70
C2 2.71 1.29 2.66 2.46 -1.13 -0.79
C3 2.80 -0.02 1.77 -0.05 1.94 0.70
C4 1.56 -0.14 0.96 0.80 -0.17 -1.00
C5 0.45 -0.73 1.49 -1.51 -0.59 0.18
C6 -0.72 -0.87 0.74 0.01 -0.09 0.21
C7 -0.78 -0.39 -0.56 -1.42 0.52 -1.09
C8 -2.02 -0.47 -1.38 0.81 -0.13 1.86
C9 -2.14 -0.53 -2.72 1.52 -0.02 -1.43
C10 -3.46 -0.67 -3.16 -0.65 -0.07 -2.61
C11 -4.35 -0.71 -2.15 -1.62 0.00 1.34
S12 -3.56 -0.55 -0.63 -0.35 -0.15 0.00
C13 0.31 0.25 -1.12 1.71 -0.94 2.27
C14 1.49 0.30 -0.37 0.47 0.92 -0.42
H15 1.83 2.40 1.36 0.09 0.09 0.01
H16 3.65 1.40 3.24 -0.77 -0.24 -0.29
H17 1.89 1.22 3.30 -1.37 -0.26 1.24
H18 2.95 -0.85 2.43 -0.05 -0.59 0.36
H19 3.69 0.09 1.16 0.16 -0.02 -0.33
H20 0.48 -1.15 2.49 -0.01 0.00 0.22
H21 -1.61 -1.34 1.13 0.19 -0.09 0.27
H22 -1.27 -0.50 -3.39 -0.60 -0.04 0.40
H23 -3.75 -0.73 -4.24 0.31 0.04 1.35
H24 -5.45 -0.81 -2.13 0.93 0.07 -0.31
H25 0.32 0.60 -2.09 -0.21 0.67 -1.64
H26 2.39 0.77 -0.80 -0.60 -0.32 0.19